## Reaction thermochemistry (computed, gas phase, 298.15 K, machine-learned potential, ±0.03 eV)

reaction,ΔH (eV)
O=[N+]([O-])c1ccccc1O + O[N+](=O)[O-] ⇌ O=[N+]([O-])c1ccc(O)c([N+](=O)[O-])c1 + O,-1.226